Bond strengths (calculated, gas phase, 298.15 K, some bonds left out, ±1.8 kJ/mol)

CC(C)C=CC[SiH3]

bond,radicals formed,bond dissociation enthalpy (kJ/mol)
C-C,[CH3] + C[CH]C=CC[SiH3],309.0
C-C,C[CH]C + [CH]=CC[SiH3],416.3
C-C,[CH]=CC(C)C + [CH2][SiH3],414.1
C-Si,[CH2]C=CC(C)C + [SiH3],302.6
C-H,[CH2]C(C)C=CC[SiH3] + [H],426.5
C-H,C[C](C)C=CC[SiH3] + [H],345.5
C-H,CC(C)[C]=CC[SiH3] + [H],454.7
C-H,CC(C)C=[C]C[SiH3] + [H],448.0
C-H,CC(C)C=C[CH][SiH3] + [H],355.6
Si-H,CC(C)C=CC[SiH2] + [H],385.2

C=CCCC(OC)OC

bond,radicals formed,bond dissociation enthalpy (kJ/mol)
C-C,[CH]=C + [CH2]CC(OC)OC,418.6
C-C,[CH2]C=C + [CH2]C(OC)OC,317.9
C-C,[CH2]CC=C + CO[CH]OC,372.6
C-O,C=CCC[CH]OC + C[O],371.8
C-O,C=CCCC([O])OC + [CH3],341.7
C-H,[CH]=CCCC(OC)OC + [H],464.6
C-H,C=[C]CCC(OC)OC + [H],450.6
C-H,C=C[CH]CC(OC)OC + [H],356.2
C-H,C=CC[CH]C(OC)OC + [H],418.4
C-H,C=CCC[C](OC)OC + [H],401.7
C-H,[CH2]OC(CCC=C)OC + [H],403.2

CCC(=O)C(O)S

bond,radicals formed,bond dissociation enthalpy (kJ/mol)
C-C,[CH3] + [CH2]C(=O)C(O)S,352.7
C-C,[CH2]C + O=[C]C(O)S,367.8
C-C,CC[C]=O + O[CH]S,327.9
C-O,CCC(=O)[CH]S + [OH],332.6
C-S,CCC(=O)[CH]O + [SH],239.5
C-H,[CH2]CC(=O)C(O)S + [H],426.3
C-H,C[CH]C(=O)C(O)S + [H],379.3
C-H,CCC(=O)[C](O)S + [H],347.0
O-H,CCC(=O)C([O])S + [H],444.0
S-H,CCC(=O)C(O)[S] + [H],368.2

NC(Br)CCF

bond,radicals formed,bond dissociation enthalpy (kJ/mol)
C-N,[NH2] + FCC[CH]Br,379.7
C-Br,N[CH]CCF + [Br],285.4
C-C,N[CH]Br + [CH2]CF,374.9
C-F,[CH2]CC(N)Br + [F],472.1
N-H,[NH]C(Br)CCF + [H],433.4
C-H,N[C](Br)CCF + [H],397.0
C-H,NC(Br)C[CH]F + [H],418.6